## Computed conformers (gas phase, atoms numbered as in the SMILES, hydrogens last, ±0.4 kJ/mol)

### O=C(O)[C@@H](O)CC1CCC1

| conformer | shape | ΔE (kJ/mol) |
| --- | --- | --- |
| 1 | O1-C2-O3-H11 -1°; O1-C2-C4-O5 -4°; C2-C4-O5-H13 1°; C2-C4-C6-C7 -60°; C4-C6-C7-C8 76°; hydrogen bond O5-H···O1 2.06 Å | 0.00 |
| 2 | O1-C2-O3-H11 0°; O1-C2-C4-O5 -5°; C2-C4-O5-H13 3°; C2-C4-C6-C7 178°; C4-C6-C7-C8 -67°; hydrogen bond O5-H···O1 2.06 Å | 0.15 |
| 3 | O1-C2-O3-H11 0°; O1-C2-C4-O5 -4°; C2-C4-O5-H13 2°; C2-C4-C6-C7 -55°; C4-C6-C7-C8 -71°; hydrogen bond O5-H···O1 2.06 Å | 2.06 |
| 4 | O1-C2-O3-H11 0°; O1-C2-C4-O5 -6°; C2-C4-O5-H13 3°; C2-C4-C6-C7 178°; C4-C6-C7-C8 178°; hydrogen bond O5-H···O1 2.06 Å | 2.92 |
| 5 | O1-C2-O3-H11 0°; O1-C2-C4-O5 -8°; C2-C4-O5-H13 7°; C2-C4-C6-C7 178°; C4-C6-C7-C8 -76°; hydrogen bond O5-H···O1 2.06 Å | 3.92 |

### O=CSc1nc(C(F)(F)F)nnc1F

| conformer | shape | ΔE (kJ/mol) |
| --- | --- | --- |
| 1 | O1-C2-S3-C4 179°; C2-S3-C4-N5 -3°; N5-C6-C7-F8 58° | 0.00 |
| 2 | O1-C2-S3-C4 -3°; C2-S3-C4-N5 125°; N5-C6-C7-F8 -60° | 6.96 |
| 3 | O1-C2-S3-C4 -177°; C2-S3-C4-N5 -139°; N5-C6-C7-F8 61° | 14.20 |

### CN(C)[C@@H](N)C(=O)OCF

| conformer | shape | ΔE (kJ/mol) |
| --- | --- | --- |
| 1 | C1-N2-C4-N5 -69°; N2-C4-N5-H18 -39°; N2-C4-C6-O7 -91°; C4-C6-O8-C9 -172°; C6-O8-C9-F10 84° | 0.00 |
| 2 | C1-N2-C4-N5 -69°; N2-C4-N5-H18 -46°; N2-C4-C6-O7 82°; C4-C6-O8-C9 172°; C6-O8-C9-F10 -84° | 3.87 |
| 3 | C1-N2-C4-N5 -53°; N2-C4-N5-H18 -154°; N2-C4-C6-O7 -100°; C4-C6-O8-C9 -179°; C6-O8-C9-F10 -84° | 4.10 |
| 4 | C1-N2-C4-N5 163°; N2-C4-N5-H18 75°; N2-C4-C6-O7 82°; C4-C6-O8-C9 178°; C6-O8-C9-F10 84° | 6.98 |
| 5 | C1-N2-C4-N5 -70°; N2-C4-N5-H18 -38°; N2-C4-C6-O7 -92°; C4-C6-O8-C9 -176°; C6-O8-C9-F10 178° | 7.56 |

### CC(=N)OCS

| conformer | shape | ΔE (kJ/mol) |
| --- | --- | --- |
| 1 | C1-C2-O4-C5 178°; C2-O4-C5-S6 -78°; O4-C5-S6-H13 79° | 0.00 |
| 2 | C1-C2-O4-C5 180°; C2-O4-C5-S6 -174°; O4-C5-S6-H13 -74° | 9.74 |
| 3 | C1-C2-O4-C5 -177°; C2-O4-C5-S6 -76°; O4-C5-S6-H13 -70° | 18.78 |
| 4 | C1-C2-O4-C5 -175°; C2-O4-C5-S6 80°; O4-C5-S6-H13 -74° | 18.98 |
| 5 | C1-C2-O4-C5 -179°; C2-O4-C5-S6 -180°; O4-C5-S6-H13 179° | 20.44 |

### C=C[C@@H](O/C=C/Cc1ccccc1)OC(C)=O

| conformer | shape | ΔE (kJ/mol) |
| --- | --- | --- |
| 1 | C1-C2-C3-O4 130°; C2-C3-O4-C5 -175°; C3-O4-C5-C6 9°; C5-C6-C7-C8 114°; C6-C7-C8-C9 -74° | 0.00 |
| 2 | C1-C2-C3-O4 10°; C2-C3-O4-C5 -168°; C3-O4-C5-C6 -133°; C5-C6-C7-C8 -111°; C6-C7-C8-C9 -107° | 0.78 |
| 3 | C1-C2-C3-O4 11°; C2-C3-O4-C5 -160°; C3-O4-C5-C6 -164°; C5-C6-C7-C8 115°; C6-C7-C8-C9 -55° | 6.18 |
| 4 | C1-C2-C3-O4 8°; C2-C3-O4-C5 -172°; C3-O4-C5-C6 -162°; C5-C6-C7-C8 -6°; C6-C7-C8-C9 94° | 6.60 |
| 5 | C1-C2-C3-O4 -132°; C2-C3-O4-C5 -166°; C3-O4-C5-C6 -158°; C5-C6-C7-C8 116°; C6-C7-C8-C9 100° | 7.99 |

### C=C[C@@H](O/C=C\Cc1ccccc1)OC(C)=O

| conformer | shape | ΔE (kJ/mol) |
| --- | --- | --- |
| 1 | C1-C2-C3-O4 127°; C2-C3-O4-C5 -171°; C3-O4-C5-C6 -145°; C5-C6-C7-C8 103°; C6-C7-C8-C9 106° | 0.00 |
| 2 | C1-C2-C3-O4 127°; C2-C3-O4-C5 -172°; C3-O4-C5-C6 -144°; C5-C6-C7-C8 106°; C6-C7-C8-C9 106° | 0.04 |
| 3 | C1-C2-C3-O4 136°; C2-C3-O4-C5 -171°; C3-O4-C5-C6 -144°; C5-C6-C7-C8 109°; C6-C7-C8-C9 -63° | 3.13 |
| 4 | C1-C2-C3-O4 125°; C2-C3-O4-C5 -168°; C3-O4-C5-C6 -160°; C5-C6-C7-C8 -102°; C6-C7-C8-C9 63° | 3.55 |
| 5 | C1-C2-C3-O4 133°; C2-C3-O4-C5 -168°; C3-O4-C5-C6 -163°; C5-C6-C7-C8 -104°; C6-C7-C8-C9 -117° | 5.69 |